## Calculated conformers of C#C[C@@]1(C#N)C[C@@H](S(N)(=O)=O)[C@@H](S(C)(=O)=O)[C@H]1Cl (gas phase, atoms numbered as in the SMILES, hydrogens last, ±0.004 eV)

conformer: shape | relative energy (eV)
- 1: C6-C7-S8-N9 63°; C7-S8-N9-H23 -138°; C7-C12-S13-C14 -73°; hydrogen bond N9-H···O15 2.01 Å | 0.000
- 2: C6-C7-S8-N9 -155°; C7-S8-N9-H23 -81°; C7-C12-S13-C14 84°; hydrogen bond N9-H···O16 2.03 Å | 0.106
- 3: C6-C7-S8-N9 -58°; C7-S8-N9-H23 -111°; C7-C12-S13-C14 58° | 0.228
- 4: C6-C7-S8-N9 -61°; C7-S8-N9-H23 121°; C7-C12-S13-C14 -72° | 0.263
- 5: C6-C7-S8-N9 174°; C7-S8-N9-H23 -90°; C7-C12-S13-C14 59°; hydrogen bond N9-H···O15 2.03 Å | 0.288